# Bond strengths (calculated, gas phase, 298.15 K, ±0.5 kcal/mol)

## COc1ccc2nc(OC(C)=O)[nH]c2c1

bond: radicals formed, bond dissociation enthalpy (kcal/mol)
C-O: [CH3] + CC(=O)Oc1nc2ccc([O])cc2[nH]1, 61.0
C-O: C[O] + CC(=O)Oc1nc2cc[c]cc2[nH]1, 101.2
C-O: COc1ccc2n[c][nH]c2c1 + CC([O])=O, 106.1
C-O: COc1ccc2nc([O])[nH]c2c1 + C[C]=O, 63.1
C-C: COc1ccc2nc(O[C]=O)[nH]c2c1 + [CH3], 96.0
C-H: [CH2]Oc1ccc2nc(OC(C)=O)[nH]c2c1 + [H], 97.3
C-H: COc1[c]cc2nc(OC(C)=O)[nH]c2c1 + [H], 113.1
C-H: COc1c[c]c2nc(OC(C)=O)[nH]c2c1 + [H], 114.6
C-H: [CH2]C(=O)Oc1nc2ccc(OC)cc2[nH]1 + [H], 98.1
N-H: COc1ccc2c(c1)[N]C(OC(C)=O)=N2 + [H], 94.4
C-H: COc1[c]c2[nH]c(OC(C)=O)nc2cc1 + [H], 113.9

## CC(N)(S)C#N

C-C: [CH3] + N#C[C](N)S, 72.8
C-N: C[C](S)C#N + [NH2], 71.8
C-S: C[C](N)C#N + [SH], 55.7
C-C: C[C](N)S + [C]#N, 105.3
C-H: [CH2]C(N)(S)C#N + [H], 101.9
N-H: CC([NH])(S)C#N + [H], 101.1
S-H: CC(N)([S])C#N + [H], 87.2

## C#CCC=NCCC=C

C-C: [C]#C + [CH2]C=NCCC=C, 113.0
C-C: C#C[CH2] + [CH]=NCCC=C, 78.4
C-N: C#CCC=[N] + [CH2]CC=C, 76.7
C-C: C#CCC=N[CH2] + [CH2]C=C, 64.1
C-C: C#CCC=NC[CH2] + [CH]=C, 101.1
C-H: [C]#CCC=NCCC=C + [H], 133.4
C-H: C#C[CH]C=NCCC=C + [H], 80.9
C-H: C#CC[C]=NCCC=C + [H], 98.5
C-H: C#CCC=N[CH]CC=C + [H], 86.7
C-H: C#CCC=NC[CH]C=C + [H], 86.4
C-H: C#CCC=NCC[C]=C + [H], 107.7
C-H: [CH]=CCCN=CCC#C + [H], 111.5